## Geometry and vibrations (computed, isolated molecules, Å, at the energy minimum)

### COC/C=C/C=N/[N+](=O)[O-], C5H8N2O3

Frequencies (harmonic, cm-1): 29, 60, 77, 91, 136, 172, 225, 252, 307, 328, 377, 441, 594, 684, 710, 782, 818, 882, 941, 995, 1030, 1044, 1073, 1176, 1188, 1199, 1239, 1269, 1276, 1324, 1326, 1374, 1425, 1481, 1501, 1502, 1520, 1638, 1647, 1706, 2964, 2987, 3003, 3062, 3127, 3152, 3159, 3222
Zero-point energy: 86.5 kcal/mol
Entropy at 298.15 K (vibrations below 60 cm^-1 counted as 60): 433.4 J/(mol K)
Rotational constants (GHz): 5.482, 0.400, 0.378

18
COC/C=C/C=N/[N+](=O)[O-] C5H8N2O3
C 1.1987 1.4528 -2.9519
O 0.6450 0.7621 -1.8531
C 0.8128 1.4746 -0.6597
C 0.2520 0.7063 0.4841
C -0.3157 -0.5010 0.3779
C -0.8308 -1.1649 1.5532
N -1.3634 -2.3267 1.4471
N -1.8051 -2.8334 2.7331
O -1.7825 -4.0384 2.8162
O -2.1837 -2.0501 3.5855
H 0.7267 2.4310 -3.0798
H 1.0172 0.8489 -3.8349
H 2.2755 1.5934 -2.8243
H 0.3151 2.4528 -0.7175
H 1.8772 1.6746 -0.4725
H 0.3227 1.1852 1.4548
H -0.3983 -1.0002 -0.5760
H -0.7631 -0.6671 2.5179

### COC/C=C\C=N/[N+](=O)[O-], C5H8N2O3

Frequencies (harmonic, cm-1): 33, 54, 77, 113, 126, 150, 230, 265, 276, 393, 422, 536, 614, 635, 729, 767, 860, 886, 934, 978, 1008, 1028, 1042, 1128, 1176, 1189, 1241, 1284, 1303, 1342, 1356, 1428, 1459, 1482, 1501, 1502, 1520, 1633, 1635, 1705, 2963, 2987, 3007, 3068, 3153, 3156, 3183, 3238
Zero-point energy: 86.9 kcal/mol
Entropy at 298.15 K (vibrations below 60 cm^-1 counted as 60): 429.8 J/(mol K)
Rotational constants (GHz): 3.529, 0.562, 0.526

18
COC/C=C\C=N/[N+](=O)[O-] C5H8N2O3
C 1.1221 -1.2913 -2.4813
O 0.5789 -0.7292 -1.3043
C 1.4922 0.1377 -0.6878
C 0.9606 0.7853 0.5441
C -0.2357 0.6951 1.1440
C -1.3600 -0.1139 0.6964
N -2.5147 -0.1846 1.2530
N -2.6365 0.6377 2.4198
O -2.3939 0.1017 3.4804
O -3.0394 1.7682 2.2421
H 2.0272 -1.8626 -2.2595
H 1.3632 -0.5122 -3.2093
H 0.3709 -1.9541 -2.8980
H 2.4100 -0.4046 -0.4205
H 1.7939 0.9311 -1.3863
H 1.6887 1.4401 1.0100
H -0.3820 1.2795 2.0432
H -1.2455 -0.7239 -0.1859

### COC/C=C\C=N\[N+](=O)[O-], C5H8N2O3

Frequencies (harmonic, cm-1): 24, 61, 84, 90, 143, 179, 190, 228, 316, 379, 415, 427, 601, 684, 748, 759, 812, 890, 934, 999, 1030, 1037, 1041, 1143, 1180, 1188, 1239, 1281, 1282, 1325, 1347, 1427, 1450, 1482, 1501, 1502, 1520, 1627, 1640, 1707, 2963, 2986, 3007, 3068, 3154, 3158, 3188, 3204
Zero-point energy: 86.7 kcal/mol
Entropy at 298.15 K (vibrations below 60 cm^-1 counted as 60): 432.5 J/(mol K)
Rotational constants (GHz): 2.368, 0.648, 0.531

18
COC/C=C\C=N\[N+](=O)[O-] C5H8N2O3
C 2.5583 -0.8015 -0.0874
O 1.1756 -0.5135 -0.1215
C 0.4455 -1.5755 -0.6722
C -1.0212 -1.3187 -0.7142
C -1.7342 -0.2576 -0.3092
C -1.2122 0.9575 0.2880
N -2.0624 1.8509 0.6443
N -1.4074 2.9950 1.2337
O -0.4183 3.4454 0.6865
O -1.9567 3.4302 2.2194
H 3.0557 0.0636 0.3387
H 2.7584 -1.6787 0.5335
H 2.9445 -0.9831 -1.0936
H 0.7894 -1.7839 -1.6952
H 0.6170 -2.4950 -0.0948
H -1.5764 -2.1442 -1.1455
H -2.8093 -0.2818 -0.4269
H -0.1463 1.0909 0.4165

### COC/C=C/C=N/c1ccc(C(F)(F)F)cc1, C12H12F3NO

Frequencies (harmonic, cm-1): 6, 29, 37, 50, 78, 89, 121, 146, 177, 205, 233, 248, 254, 310, 339, 348, 399, 412, 439, 457, 495, 536, 585, 607, 644, 648, 678, 756, 772, 798, 845, 850, 869, 940, 971, 988, 991, 1016, 1033, 1041, 1072, 1089, 1124, 1173, 1176, 1182, 1188, 1193, 1203, 1230, 1248, 1270, 1278, 1316, 1327, 1336, 1359, 1393, 1425, 1444, 1481, 1502, 1503, 1520, 1551, 1623, 1659, 1670, 1709, 2960, 2982, 2999, 3023, 3056, 3148, 3149, 3193, 3196, 3212, 3213, 3216
Zero-point energy: 138.7 kcal/mol
Entropy at 298.15 K (vibrations below 60 cm^-1 counted as 60): 545.0 J/(mol K)
Rotational constants (GHz): 2.090, 0.116, 0.113

29
COC/C=C/C=N/c1ccc(C(F)(F)F)cc1 C12H12F3NO
C -5.2971 -0.9657 3.0252
O -4.0828 -0.7354 2.3476
C -4.2849 -0.5898 0.9683
C -2.9882 -0.3639 0.2720
C -1.7963 -0.3108 0.8770
C -0.5815 -0.0913 0.1154
N 0.5647 -0.0535 0.6821
C 1.6864 0.2022 -0.1259
C 1.7113 1.2316 -1.0674
C 2.8515 1.4547 -1.8310
C 3.9670 0.6478 -1.6578
C 5.2133 0.8759 -2.4550
F 5.0209 1.7256 -3.4685
F 5.6817 -0.2663 -2.9778
F 6.2025 1.3817 -1.7023
C 3.9555 -0.3712 -0.7061
C 2.8272 -0.5823 0.0662
H -5.7790 -1.8811 2.6690
H -5.0627 -1.0712 4.0797
H -5.9884 -0.1287 2.8908
H -4.9613 0.2527 0.7657
H -4.7679 -1.4864 0.5544
H -3.0496 -0.2409 -0.8046
H -1.7056 -0.4314 1.9469
H -0.6869 0.0242 -0.9692
H 0.8474 1.8710 -1.1834
H 2.8697 2.2535 -2.5572
H 4.8300 -0.9918 -0.5706
H 2.8032 -1.3592 0.8163

### COC/C=C\C=N\c1ccc(C(F)(F)F)cc1, C12H12F3NO

Frequencies (harmonic, cm-1): 5, 30, 34, 50, 73, 95, 124, 157, 176, 194, 231, 234, 249, 302, 366, 389, 407, 417, 441, 456, 505, 536, 585, 607, 644, 651, 730, 741, 765, 772, 845, 852, 868, 932, 972, 989, 1000, 1022, 1026, 1033, 1038, 1089, 1124, 1136, 1172, 1176, 1188, 1193, 1203, 1236, 1245, 1279, 1283, 1323, 1336, 1355, 1358, 1428, 1440, 1452, 1482, 1501, 1503, 1521, 1550, 1623, 1647, 1662, 1707, 2958, 2980, 3003, 3062, 3136, 3147, 3151, 3181, 3192, 3200, 3211, 3214
Zero-point energy: 138.9 kcal/mol
Entropy at 298.15 K (vibrations below 60 cm^-1 counted as 60): 544.4 J/(mol K)
Rotational constants (GHz): 1.027, 0.164, 0.149

29
COC/C=C\C=N\c1ccc(C(F)(F)F)cc1 C12H12F3NO
C -3.9492 1.2935 -0.5905
O -2.7259 1.0299 -1.2429
C -2.8120 1.3187 -2.6140
C -1.5418 1.0698 -3.3542
C -0.3429 0.6490 -2.9251
C 0.0469 0.3062 -1.5652
N 1.2496 -0.0821 -1.3486
C 1.5851 -0.4539 -0.0344
C 2.8183 -0.0368 0.4710
C 3.2054 -0.3925 1.7525
C 2.3762 -1.1979 2.5296
C 2.7894 -1.5583 3.9225
F 2.2346 -2.7045 4.3330
F 2.4286 -0.6168 4.8101
F 4.1161 -1.6964 4.0315
C 1.1584 -1.6385 2.0263
C 0.7628 -1.2680 0.7477
H -3.8103 1.0667 0.4620
H -4.7505 0.6680 -0.9935
H -4.2320 2.3440 -0.7000
H -3.0967 2.3708 -2.7592
H -3.6078 0.7169 -3.0762
H -1.6375 1.2763 -4.4146
H 0.4512 0.5394 -3.6528
H -0.6874 0.4018 -0.7696
H 3.4581 0.5683 -0.1547
H 4.1567 -0.0622 2.1437
H 0.5273 -2.2797 2.6243
H -0.1707 -1.6317 0.3413

### COC/C=C/C=N/c1ccc(OC)cc1, C12H15NO2

Frequencies (harmonic, cm-1): 32, 40, 51, 78, 86, 110, 147, 169, 208, 234, 253, 264, 281, 306, 325, 383, 422, 437, 463, 512, 543, 571, 647, 676, 732, 772, 796, 816, 850, 863, 937, 941, 976, 987, 1014, 1027, 1040, 1072, 1084, 1122, 1176, 1181, 1183, 1186, 1188, 1213, 1227, 1245, 1269, 1276, 1281, 1317, 1329, 1335, 1388, 1424, 1451, 1479, 1481, 1501, 1504, 1506, 1518, 1521, 1546, 1625, 1654, 1664, 1707, 2957, 2979, 2996, 3019, 3020, 3053, 3086, 3146, 3148, 3155, 3185, 3195, 3210, 3210, 3219
Zero-point energy: 156.1 kcal/mol
Entropy at 298.15 K (vibrations below 60 cm^-1 counted as 60): 520.5 J/(mol K)
Rotational constants (GHz): 2.817, 0.157, 0.150

30
COC/C=C/C=N/c1ccc(OC)cc1 C12H15NO2
C -3.1036 -4.4678 3.4060
O -2.4347 -3.5019 2.6289
C -1.5767 -2.7172 3.4128
C -0.8636 -1.7184 2.5680
C -1.0079 -1.5951 1.2439
C -0.2685 -0.5946 0.4956
N -0.3892 -0.4868 -0.7730
C 0.3357 0.5323 -1.4235
C 0.4816 1.8165 -0.9089
C 1.1982 2.7917 -1.6038
C 1.7805 2.4766 -2.8265
O 2.5004 3.3483 -3.5851
C 2.7041 4.6400 -3.0498
C 1.6241 1.1939 -3.3583
C 0.8960 0.2416 -2.6722
H -2.3955 -5.1639 3.8654
H -3.6963 -3.9971 4.1963
H -3.7645 -5.0155 2.7413
H -0.8422 -3.3520 3.9286
H -2.1460 -2.1960 4.1960
H -0.1846 -1.0573 3.0972
H -1.6767 -2.2415 0.6935
H 0.4100 0.0499 1.0657
H 0.0067 2.0765 0.0274
H 1.2790 3.7829 -1.1856
H 1.7578 5.1657 -2.9106
H 3.2341 4.5920 -2.0967
H 3.3100 5.1736 -3.7745
H 2.0747 0.9721 -4.3149
H 0.7573 -0.7483 -3.0831